## Isomers (calculated, isolated molecules, 298.15 K, machine-learned potential, ±0.014 eV)

### C18H23N5O

isomer                                              relative enthalpy (eV)
O=C(Nc1cc2ncnnc2cn1)[C@@H]1CCC[C@H]2CCCC[C@@H]2C1   0.000
O=C(Nc1cc2ncnnc2cn1)[C@@H]1CCC[C@@H]2CCCC[C@H]2C1   0.013
O=C(Nc1cc2ncnnc2cn1)[C@@H]1CCC[C@@H]2CCCC[C@@H]2C1  0.044
O=C(Nc1cc2ncnnc2cn1)[C@@H]1CCC[C@H]2CCCC[C@H]2C1    0.189

### C6H5F3O3

isomer                            relative enthalpy (eV)
O=C[C@@H]1C[C@@H](C(F)(F)F)OC1=O  0.000
O=C[C@@H]1C[C@H](C(F)(F)F)OC1=O   0.037

### C13H10F2N6O

isomer                                    relative enthalpy (eV)
COc1cc(/C(=C/c2cnccn2)C(F)F)nc2[nH]nnc12  0.000
COc1cc(/C(=C\c2cnccn2)C(F)F)nc2[nH]nnc12  0.007